Enthalpies of homolysis of CNc1cc(Cl)c(COC=NC2CCCC2)nc1N(C)CC(C)=O, calculated (isolated molecules, 298.15 K, machine-learned potential, ±0.8 kcal/mol):

bond,radicals formed,enthalpy of homolysis (kcal/mol)
C-H,CNc1[c]c(Cl)c(COC=NC2CCCC2)nc1N(C)CC(C)=O + hydrogen atom ([H]),114.1
C-H,CNc1cc(Cl)c(CO[C]=NC2CCCC2)nc1N(C)CC(C)=O + hydrogen atom ([H]),101.8
C-C,CNc1cc(Cl)[c]nc1N(C)CC(C)=O + [CH2]OC=NC1CCCC1,99.7
C-N,C[NH] + CC(=O)CN(C)c1[c]cc(Cl)c(COC=NC2CCCC2)n1,98.9
C-O,CNc1cc(Cl)c(C[O])nc1N(C)CC(C)=O + [CH]=NC1CCCC1,97.8
C-H,CNc1cc(Cl)c(COC=NC2[CH]CCC2)nc1N(C)CC(C)=O + hydrogen atom ([H]),97.3
C-Cl,CNc1c[c]c(COC=NC2CCCC2)nc1N(C)CC(C)=O + chlorine atom ([Cl]),97.1
C-H,[CH2]C(=O)CN(C)c1nc(COC=NC2CCCC2)c(Cl)cc1NC + hydrogen atom ([H]),96.2
C-H,CNc1cc(Cl)c(COC=NC2C[CH]CC2)nc1N(C)CC(C)=O + hydrogen atom ([H]),96.1
C-N,CNc1[c]nc(COC=NC2CCCC2)c(Cl)c1 + C[N]CC(C)=O,96.0
C-H,[CH2]N(CC(C)=O)c1nc(COC=NC2CCCC2)c(Cl)cc1NC + hydrogen atom ([H]),93.7
C-H,[CH2]Nc1cc(Cl)c(COC=NC2CCCC2)nc1N(C)CC(C)=O + hydrogen atom ([H]),91.5
C-H,CNc1cc(Cl)c(COC=N[C]2CCCC2)nc1N(C)CC(C)=O + hydrogen atom ([H]),87.3
N-H,C[N]c1cc(Cl)c(COC=NC2CCCC2)nc1N(C)CC(C)=O + hydrogen atom ([H]),86.6
C-C,CNc1cc(Cl)c(COC=NC2CCCC2)nc1N(C)C[C]=O + methyl radical ([CH3]),85.8
C-H,CNc1cc(Cl)c([CH]OC=NC2CCCC2)nc1N(C)CC(C)=O + hydrogen atom ([H]),85.7
C-H,CNc1cc(Cl)c(COC=NC2CCCC2)nc1N(C)[CH]C(C)=O + hydrogen atom ([H]),82.9
C-N,CNc1cc(Cl)c(COC=[N])nc1N(C)CC(C)=O + [CH]1CCCC1,80.3
C-C,[CH2]N(C)c1nc(COC=NC2CCCC2)c(Cl)cc1NC + acetyl radical (C[C]=O),76.6
C-N,methyl radical ([CH3]) + CC(=O)CN(C)c1nc(COC=NC2CCCC2)c(Cl)cc1[NH],69.4
C-N,CNc1cc(Cl)c(COC=NC2CCCC2)nc1[N]CC(C)=O + methyl radical ([CH3]),65.0
C-O,[CH2]c1nc(N(C)CC(C)=O)c(NC)cc1Cl + [O]C=NC1CCCC1,61.6
C-N,C[N]c1nc(COC=NC2CCCC2)c(Cl)cc1NC + [CH2]C(C)=O,60.0